Isomers of C11H13NO3S, computed (gas phase, 298.15 K, machine-learned potential, ±0.3 kcal/mol)

| isomer | enthalpy above the lowest of these (kcal/mol) |
| --- | --- |
| CS(=O)(=O)c1cccc(/C=C/CC(N)=O)c1 | 1.5 |
| CS(=O)(=O)c1cccc(/C=C\CC(N)=O)c1 | 0.0 |